Bond dissociation enthalpies, calculated (gas phase, 298.15 K, from a machine-learned potential, ±2 kJ/mol)

CCC1OCCc2cnc(C(=O)OC)c(C(N)=O)c21

bond  radicals formed                                                bond dissociation enthalpy (kJ/mol)
C-C   [CH3] (methyl radical) + [CH2]C1OCCc2cnc(C(=O)OC)c(C(N)=O)c21  379.2
C-C   [CH2]C (ethyl radical) + COC(=O)c1ncc2c(c1C(N)=O)[CH]OCC2      300.3
C-C   CCC1OCCc2cn[c]c(C(N)=O)c21 + CO[C]=O                           400.8
C-O   CCC1OCCc2cnc([C]=O)c(C(N)=O)c21 + C[O] (methoxy radical)       420.5
C-O   CCC1OCCc2cnc(C([O])=O)c(C(N)=O)c21 + [CH3] (methyl radical)    369.4
C-C   CCC1OCCc2cnc(C(=O)OC)[c]c21 + N[C]=O                           405.1
C-N   CCC1OCCc2cnc(C(=O)OC)c([C]=O)c21 + [NH2] (amino radical)       396.7
C-H   [CH2]CC1OCCc2cnc(C(=O)OC)c(C(N)=O)c21 + [H] (hydrogen atom)    424.4
C-H   C[CH]C1OCCc2cnc(C(=O)OC)c(C(N)=O)c21 + [H] (hydrogen atom)     413.2
C-H   CC[C]1OCCc2cnc(C(=O)OC)c(C(N)=O)c21 + [H] (hydrogen atom)      339.8
C-H   CCC1O[CH]Cc2cnc(C(=O)OC)c(C(N)=O)c21 + [H] (hydrogen atom)     401.4
C-H   CCC1OC[CH]c2cnc(C(=O)OC)c(C(N)=O)c21 + [H] (hydrogen atom)     373.3
C-H   CCC1OCCc2[c]nc(C(=O)OC)c(C(N)=O)c21 + [H] (hydrogen atom)      449.1
C-H   [CH2]OC(=O)c1ncc2c(c1C(N)=O)C(CC)OCC2 + [H] (hydrogen atom)    417.3
N-H   CCC1OCCc2cnc(C(=O)OC)c(C([NH])=O)c21 + [H] (hydrogen atom)     467.9

O=CN1CCNCC1

bond  radicals formed                       bond dissociation enthalpy (kJ/mol)
C-N   [CH]=O (formyl radical) + C1CNCC[N]1  394.0
C-H   O=[C]N1CCNCC1 + [H] (hydrogen atom)   394.3
C-H   O=CN1[CH]CNCC1 + [H] (hydrogen atom)  396.2
C-H   O=CN1C[CH]NCC1 + [H] (hydrogen atom)  391.1
N-H   O=CN1CC[N]CC1 + [H] (hydrogen atom)   401.2